A molecule relaxed and distorted: calculated positions (bohr); atoms in the order of the SMILES, hydrogens last

CC(=O)Cc1ccc(CO)s1

Relaxed:
21
positions
C -5.108 2.533 0.095
C -4.501 1.066 2.454
O -6.009 -0.324 3.462
C -1.847 1.384 3.525
C 0.048 0.066 1.877
C 0.361 -2.480 1.574
C 2.256 -3.081 -0.233
C 3.361 -0.994 -1.284
C 5.405 -0.916 -3.227
O 4.669 0.327 -5.489
S 2.064 1.728 -0.057
H -6.973 2.025 -0.585
H -3.691 2.166 -1.355
H -5.042 4.550 0.513
H -1.833 0.573 5.414
H -1.395 3.391 3.661
H -0.739 -3.860 2.596
H 2.801 -4.983 -0.736
H 7.039 0.129 -2.543
H 6.005 -2.858 -3.598
H 3.129 -0.440 -6.063

0.0354 hartree higher:
21
positions
C -5.124 2.534 0.106
C -4.470 1.113 2.361
O -6.098 -0.226 3.427
C -1.748 1.361 3.476
C -0.006 0.066 1.793
C 0.393 -2.543 1.587
C 2.228 -3.103 -0.137
C 3.361 -1.002 -1.322
C 5.451 -1.004 -3.175
O 4.743 0.277 -5.429
S 2.002 1.757 -0.165
H -6.959 2.124 -0.552
H -3.605 2.285 -1.374
H -4.987 4.474 0.482
H -1.863 0.627 5.445
H -1.448 3.297 3.617
H -0.766 -3.897 2.691
H 2.824 -5.145 -0.833
H 7.106 0.312 -2.453
H 5.938 -2.819 -3.615
H 3.115 -0.412 -5.933